Electron affinities of radicals, calculated (isolated molecules, 298.15 K, from a machine-learned potential, ±0.5 kcal/mol)

| radical | anion | electron affinity (kcal/mol) |
| --- | --- | --- |
| [CH2]C(=O)ON=CCC#N | [CH2-]C(=O)ON=CCC#N | 54.9 |
| CC(=O)ON=C[CH]C#N | CC(=O)ON=C[CH-]C#N | 65.5 |